**Conformers, calculated (isolated molecules, atoms numbered as in the SMILES, hydrogens last, from a machine-learned potential, ±0.1 kcal/mol)**

CC(Cc1ccccc1)Cc1ccccc1

conformer: shape | relative energy (kcal/mol)
- 1: C1-C2-C3-C4 64°; C2-C3-C4-C5 -104°; C1-C2-C10-C11 -173°; C2-C10-C11-C12 73° | 0.00
- 2: C1-C2-C3-C4 62°; C2-C3-C4-C5 71°; C1-C2-C10-C11 -63°; C2-C10-C11-C12 108° | 0.36
- 3: C1-C2-C3-C4 174°; C2-C3-C4-C5 130°; C1-C2-C10-C11 64°; C2-C10-C11-C12 98° | 0.73
- 4: C1-C2-C3-C4 -62°; C2-C3-C4-C5 89°; C1-C2-C10-C11 -61°; C2-C10-C11-C12 -70° | 0.84

C[C@@H](Cl)CC(C)(C)C

- 1: C1-C2-C4-C5 158°; C2-C4-C5-C6 -179° | 0.00
- 2: C1-C2-C4-C5 95°; C2-C4-C5-C6 -174° | 0.70
- 3: C1-C2-C4-C5 -49°; C2-C4-C5-C6 -51° | 2.82

C[C@@H](Cl)CS

- 1: C1-C2-C4-S5 171°; C2-C4-S5-H12 62° | 0.00
- 2: C1-C2-C4-S5 68°; C2-C4-S5-H12 -75° | 0.08
- 3: C1-C2-C4-S5 65°; C2-C4-S5-H12 71° | 0.13
- 4: C1-C2-C4-S5 62°; C2-C4-S5-H12 148° | 1.37
- 5: C1-C2-C4-S5 -57°; C2-C4-S5-H12 79° | 1.61

C[C@@H](N)CC(N)=O

- 1: C1-C2-N3-H12 -51°; C1-C2-C4-C5 -51°; C2-C4-C5-N6 -53°; C4-C5-N6-H16 17°; hydrogen bond N6-H···N3 2.08 Å | 0.00
- 2: C1-C2-N3-H12 -60°; C1-C2-C4-C5 165°; C2-C4-C5-N6 39°; C4-C5-N6-H16 -2°; hydrogen bond N6-H···N3 2.06 Å | 0.00
- 3: C1-C2-N3-H12 -170°; C1-C2-C4-C5 177°; C2-C4-C5-N6 176°; C4-C5-N6-H16 -175°; hydrogen bond N3-H···O7 2.29 Å | 0.70
- 4: C1-C2-N3-H12 -49°; C1-C2-C4-C5 179°; C2-C4-C5-N6 96°; C4-C5-N6-H16 -171° | 1.52
- 5: C1-C2-N3-H12 179°; C1-C2-C4-C5 174°; C2-C4-C5-N6 -177°; C4-C5-N6-H16 9°; hydrogen bond N3-H···O7 2.27 Å | 1.88

C[C@@H](N)CN(C)C

- 1: C1-C2-N3-H12 171°; C1-C2-C4-N5 -179°; C2-C4-N5-C6 164° | 0.00
- 2: C1-C2-N3-H12 -175°; C1-C2-C4-N5 60°; C2-C4-N5-C6 69° | 1.78
- 3: C1-C2-N3-H12 61°; C1-C2-C4-N5 56°; C2-C4-N5-C6 66° | 1.87
- 4: C1-C2-N3-H12 65°; C1-C2-C4-N5 -64°; C2-C4-N5-C6 -131° | 2.66
- 5: C1-C2-N3-H12 -175°; C1-C2-C4-N5 -44°; C2-C4-N5-C6 -73° | 3.28